**Geometry (calculated, isolated molecules, Å, at the energy minimum)**

10
C2H5BrOSi
O -0.343 -2.376 0.404
C -0.190 -1.459 -0.326
H -0.934 0.837 1.750
C 0.706 -0.286 -0.151
Br -1.261 -1.335 -1.985
H 0.788 2.250 0.816
H 1.482 -0.562 0.563
Si -0.225 1.223 0.519
H -1.174 1.719 -0.487
H 1.152 -0.011 -1.104
SMILES: O=C(Br)C[SiH3]

19
C8H6BrNO3
N -2.258 1.544 -1.990
O 2.629 0.017 2.860
H 1.676 -2.275 0.927
C 0.349 -0.636 0.521
O -2.928 2.427 -1.477
C 2.456 -0.509 1.816
H -0.626 -0.409 -2.731
C 1.291 -1.389 1.426
C 0.292 -0.917 -0.842
C -0.564 -0.207 -1.674
O -2.283 1.244 -3.174
Br 3.724 -0.253 0.343
C -1.352 0.786 -1.116
C -1.315 1.093 0.235
C -0.456 0.372 1.051
H 0.923 -1.689 -1.258
H 0.794 -1.675 2.351
H -0.408 0.598 2.109
H -1.944 1.878 0.623
SMILES: O=C(Br)Cc1ccc([N+](=O)[O-])cc1

17
C7H6O4
H 0.246 -2.200 -1.380
O 0.835 3.065 1.665
O -1.070 -0.491 0.889
O 0.347 2.177 -0.337
C 1.216 -0.303 0.308
H -3.964 -2.641 -1.676
C 0.800 2.066 0.773
H -0.231 -0.670 -2.059
H 0.918 0.552 2.256
C 1.409 0.801 1.316
O 2.124 -0.872 -0.248
C -0.239 -0.709 0.044
C -2.970 -2.286 -1.565
H 0.437 3.834 1.236
C -0.483 -1.394 -1.280
C -1.844 -1.881 -1.439
H 2.471 0.952 1.496
SMILES: C#CCC(=O)C(=O)CC(=O)O

17
C7H5F3O2
C 0.701 1.874 -3.865
F 0.205 -2.295 2.711
C -0.100 0.085 -2.071
C 0.214 0.486 -0.647
C -0.245 -0.514 0.425
C -0.375 -1.106 2.877
H 1.151 0.039 1.941
F -0.049 -0.672 4.101
O -0.813 -1.528 0.106
H 0.356 -0.891 -2.251
H -0.386 0.855 2.056
C 0.339 1.063 -3.053
F -1.696 -1.285 2.859
H 1.019 2.588 -4.582
O 0.777 1.498 -0.313
C 0.077 -0.108 1.844
H -1.176 -0.089 -2.139
SMILES: C#CCC(=O)C(=O)CC(F)(F)F

18
C7H7NO3
C 2.208 -1.272 1.874
C 0.907 0.131 0.297
H 1.019 -1.961 0.271
C 2.632 -1.375 2.995
H 3.005 -1.465 3.985
H -3.271 1.786 -0.919
O 0.604 0.933 1.145
H -0.958 1.320 -2.398
C -1.891 0.264 -0.766
N -3.122 0.818 -0.712
C -0.793 1.141 -1.337
H -0.755 2.092 -0.806
O -1.658 -0.877 -0.408
H -3.866 0.284 -0.300
O 1.237 0.081 -2.064
H 2.496 -1.170 -0.220
C 1.695 -1.137 0.520
C 0.512 0.407 -1.156
SMILES: C#CCC(=O)C(=O)CC(N)=O